# Conformers (calculated, isolated molecules, atoms numbered as in the SMILES, hydrogens last, ±0.1 kcal/mol)

## CSc1cccnc1/C(=C/C1(Br)CCNCC1)CCOC(C)=O

| conformer | shape | relative energy (kcal/mol) |
| --- | --- | --- |
| 1 | C1-S2-C3-C4 12°; N7-C8-C9-C10 122°; C9-C10-C11-Br12 -57°; C8-C9-C18-C19 -73°; C9-C18-C19-O20 61°; C10 on C11 equatorial; Br12 on C11 axial | 0.00 |
| 2 | C1-S2-C3-C4 92°; N7-C8-C9-C10 -72°; C9-C10-C11-Br12 -70°; C8-C9-C18-C19 -40°; C9-C18-C19-O20 -61°; C10 on C11 axial; Br12 on C11 equatorial | 2.90 |
| 3 | C1-S2-C3-C4 117°; N7-C8-C9-C10 131°; C9-C10-C11-Br12 70°; C8-C9-C18-C19 -76°; C9-C18-C19-O20 177°; C10 on C11 equatorial; Br12 on C11 axial | 3.32 |
| 4 | C1-S2-C3-C4 103°; N7-C8-C9-C10 -69°; C9-C10-C11-Br12 -103°; C8-C9-C18-C19 -90°; C9-C18-C19-O20 170°; C10 on C11 equatorial; Br12 on C11 axial | 3.36 |
| 5 | C1-S2-C3-C4 -60°; N7-C8-C9-C10 -71°; C9-C10-C11-Br12 -178°; C8-C9-C18-C19 -62°; C9-C18-C19-O20 177°; C10 on C11 equatorial; Br12 on C11 axial | 3.55 |

## CSc1cccnc1/C(=C\C1(Br)CCNCC1)CCOC(C)=O

| conformer | shape | relative energy (kcal/mol) |
| --- | --- | --- |
| 1 | C1-S2-C3-C4 -55°; N7-C8-C9-C10 -80°; C9-C10-C11-Br12 119°; C8-C9-C18-C19 -57°; C9-C18-C19-O20 174°; C10 on C11 equatorial; Br12 on C11 axial | 0.00 |
| 2 | C1-S2-C3-C4 -7°; N7-C8-C9-C10 -93°; C9-C10-C11-Br12 -120°; C8-C9-C18-C19 -77°; C9-C18-C19-O20 176°; C10 on C11 equatorial; Br12 on C11 axial | 0.26 |
| 3 | C1-S2-C3-C4 6°; N7-C8-C9-C10 76°; C9-C10-C11-Br12 45°; C8-C9-C18-C19 77°; C9-C18-C19-O20 -173°; C10 on C11 equatorial; Br12 on C11 axial | 0.72 |
| 4 | C1-S2-C3-C4 6°; N7-C8-C9-C10 97°; C9-C10-C11-Br12 -123°; C8-C9-C18-C19 81°; C9-C18-C19-O20 -175° | 5.46 |
| 5 | C1-S2-C3-C4 53°; N7-C8-C9-C10 74°; C9-C10-C11-Br12 -104°; C8-C9-C18-C19 58°; C9-C18-C19-O20 -172° | 6.79 |

## COP(OC)OCOc1ccccc1

| conformer | shape | relative energy (kcal/mol) |
| --- | --- | --- |
| 1 | C1-O2-P3-O4 47°; O2-P3-O4-C5 -176°; O2-P3-O6-C7 -134°; P3-O6-C7-O8 -83°; O6-C7-O8-C9 -72° | 0.00 |
| 2 | C1-O2-P3-O4 -90°; O2-P3-O4-C5 -53°; O2-P3-O6-C7 -70°; P3-O6-C7-O8 171°; O6-C7-O8-C9 -75° | 2.15 |
| 3 | C1-O2-P3-O4 -170°; O2-P3-O4-C5 75°; O2-P3-O6-C7 49°; P3-O6-C7-O8 -177°; O6-C7-O8-C9 -77° | 2.63 |

## CC(=O)N(C#N)C1([Si](C)(C)C)COC1

| conformer | shape | relative energy (kcal/mol) |
| --- | --- | --- |
| 1 | C1-C2-N4-C5 -4°; C2-N4-C7-Si8 85°; N4-C7-Si8-C9 -179° | 0.00 |
| 2 | C1-C2-N4-C5 0°; C2-N4-C7-Si8 -180°; N4-C7-Si8-C9 180° | 3.14 |
| 3 | C1-C2-N4-C5 -179°; C2-N4-C7-Si8 85°; N4-C7-Si8-C9 179° | 6.07 |
| 4 | C1-C2-N4-C5 -174°; C2-N4-C7-Si8 -77°; N4-C7-Si8-C9 128° | 7.14 |